Electron affinities of radicals, computed (gas phase, 298.15 K, ±2 kJ/mol)

radical: anion, electron affinity (kJ/mol)
[CH2]C(=O)NC1CC(c2ccccc2)CCC1=O: [CH2-]C(=O)NC1CC(c2ccccc2)CCC1=O, 165.7
[CH2]C(=O)NC1CC(OC(C)=O)CCC1=O: [CH2-]C(=O)NC1CC(OC(C)=O)CCC1=O, 167.3
[CH2]C(=O)NC1CC(F)CCC1=O: [CH2-]C(=O)NC1CC(F)CCC1=O, 171.2
CC(=O)N[C]1CC(c2ccccc2)CCC1=O: CC(=O)N[C-]1CC(c2ccccc2)CCC1=O, 171.7
[CH2]C(=O)NC1CC(Cl)CCC1=O: [CH2-]C(=O)NC1CC(Cl)CCC1=O, 172.7
[CH2]C(=O)NC1CCC(=O)C(C(C)(C)C)C1: [CH2-]C(=O)NC1CCC(=O)C(C(C)(C)C)C1, 175.6
CC(=O)N[C]1CC(OC(C)=O)CCC1=O: CC(=O)N[C-]1CC(OC(C)=O)CCC1=O, 182.7
CC(=O)N[C]1CC(F)CCC1=O: CC(=O)N[C-]1CC(F)CCC1=O, 183.1
CC(=O)N[C]1CC(Cl)CCC1=O: CC(=O)N[C-]1CC(Cl)CCC1=O, 189.5
CC(=O)NC1C[CH]C(=O)C(C(C)(C)C)C1: CC(=O)NC1C[CH-]C(=O)C(C(C)(C)C)C1, 197.0
CC(=O)NC1CCC(=O)[C](C(C)(C)C)C1: CC(=O)NC1CCC(=O)[C-](C(C)(C)C)C1, 198.0
[CH2]C(=O)NC1CCC(=O)C(C(=O)O)C1: [CH2-]C(=O)NC1CCC(=O)C(C(=O)O)C1, 199.6
[CH2]C(=O)NC1CCC(=O)C(C(C)=O)C1: [CH2-]C(=O)NC1CCC(=O)C(C(C)=O)C1, 201.7
[CH2]C(=O)OC1CCC(=O)C(NC(C)=O)C1: [CH2-]C(=O)OC1CCC(=O)C(NC(C)=O)C1, 205.6
CC(=O)NC1C[CH]C(=O)C(C(C)=O)C1: CC(=O)NC1C[CH-]C(=O)C(C(C)=O)C1, 215.8
CC(=O)NC1CC(c2ccccc2)C[CH]C1=O: CC(=O)NC1CC(c2ccccc2)C[CH-]C1=O, 218.3
CC(=O)NC1CC(OC(C)=O)C[CH]C1=O: CC(=O)NC1CC(OC(C)=O)C[CH-]C1=O, 223.6
CC(=O)NC1CC(F)C[CH]C1=O: CC(=O)NC1CC(F)C[CH-]C1=O, 232.1
CC(=O)NC1CC(Cl)C[CH]C1=O: CC(=O)NC1CC(Cl)C[CH-]C1=O, 237.9
CC(=O)[N]C1CC(c2ccccc2)CCC1=O: CC(=O)[N-]C1CC(c2ccccc2)CCC1=O, 277.2
CC(=O)[N]C1CC(F)CCC1=O: CC(=O)[N-]C1CC(F)CCC1=O, 282.3
CC(=O)NC1CCC(=O)[C](C(C)=O)C1: CC(=O)NC1CCC(=O)[C-](C(C)=O)C1, 283.3
[CH2]C(=O)C1CC(NC(C)=O)CCC1=O: [CH2-]C(=O)C1CC(NC(C)=O)CCC1=O, 284.5
CC(=O)[N]C1CCC(=O)C(C(C)(C)C)C1: CC(=O)[N-]C1CCC(=O)C(C(C)(C)C)C1, 300.5
CC(=O)[N]C1CC(OC(C)=O)CCC1=O: CC(=O)[N-]C1CC(OC(C)=O)CCC1=O, 301.6
CC(=O)[N]C1CC(Cl)CCC1=O: CC(=O)[N-]C1CC(Cl)CCC1=O, 314.0
CC(=O)NC1CCC(=O)[C](C(=O)O)C1: CC(=O)NC1CCC(=O)[C-](C(=O)O)C1, 317.8
CC(=O)[N]C1CCC(=O)C(C(C)=O)C1: CC(=O)[N-]C1CCC(=O)C(C(C)=O)C1, 318.8
CC(=O)[N]C1CCC(=O)C(C(=O)O)C1: CC(=O)[N-]C1CCC(=O)C(C(=O)O)C1, 333.4
CC(=O)NC1CCC(=O)C(C([O])=O)C1: CC(=O)NC1CCC(=O)C(C(=O)[O-])C1, 389.1